**Conformers (computed, isolated molecules, atoms numbered as in the SMILES, hydrogens last, machine-learned potential, ±0.1 kcal/mol)**

**C=C[C@@H](O/C=C\c1ccc(Cl)cc1)C(C)(C)C**

conformer: shape | relative energy (kcal/mol)
1: C1-C2-C3-O4 -9°; C2-C3-O4-C5 -78°; C3-O4-C5-C6 169°; C5-C6-C7-C8 -176°; C2-C3-C14-C15 175° | 0.00
2: C1-C2-C3-O4 -10°; C2-C3-O4-C5 -76°; C3-O4-C5-C6 179°; C5-C6-C7-C8 -178°; C2-C3-C14-C15 -63° | 0.04
3: C1-C2-C3-O4 124°; C2-C3-O4-C5 -70°; C3-O4-C5-C6 -177°; C5-C6-C7-C8 -180°; C2-C3-C14-C15 -59° | 0.10
4: C1-C2-C3-O4 124°; C2-C3-O4-C5 -72°; C3-O4-C5-C6 173°; C5-C6-C7-C8 -177°; C2-C3-C14-C15 -180° | 0.15

**C=C[C@@H](O/C=C/c1ccc(Cl)cc1)OC(F)(F)F**

1: C1-C2-C3-O4 -134°; C2-C3-O4-C5 57°; C3-O4-C5-C6 -165°; C5-C6-C7-C8 21°; C2-C3-O14-C15 149° | 0.00
2: C1-C2-C3-O4 129°; C2-C3-O4-C5 -170°; C3-O4-C5-C6 173°; C5-C6-C7-C8 161°; C2-C3-O14-C15 106° | 0.31
3: C1-C2-C3-O4 129°; C2-C3-O4-C5 -172°; C3-O4-C5-C6 -178°; C5-C6-C7-C8 158°; C2-C3-O14-C15 107° | 0.33
4: C1-C2-C3-O4 8°; C2-C3-O4-C5 -168°; C3-O4-C5-C6 -177°; C5-C6-C7-C8 161°; C2-C3-O14-C15 108° | 0.56
5: C1-C2-C3-O4 123°; C2-C3-O4-C5 -163°; C3-O4-C5-C6 -7°; C5-C6-C7-C8 -25°; C2-C3-O14-C15 87° | 0.69

**C=C[C@@H](O/C=C/c1ccc(Cl)cc1)c1ccco1**

1: C1-C2-C3-O4 -8°; C2-C3-O4-C5 -82°; C3-O4-C5-C6 9°; C5-C6-C7-C8 21°; C2-C3-C14-C15 -24° | 0.00
2: C1-C2-C3-O4 126°; C2-C3-O4-C5 -166°; C3-O4-C5-C6 -3°; C5-C6-C7-C8 -27°; C2-C3-C14-C15 -80° | 0.14
3: C1-C2-C3-O4 126°; C2-C3-O4-C5 -167°; C3-O4-C5-C6 -2°; C5-C6-C7-C8 19°; C2-C3-C14-C15 -82° | 0.35
4: C1-C2-C3-O4 132°; C2-C3-O4-C5 -78°; C3-O4-C5-C6 3°; C5-C6-C7-C8 -155°; C2-C3-C14-C15 128° | 0.84
5: C1-C2-C3-O4 121°; C2-C3-O4-C5 -67°; C3-O4-C5-C6 166°; C5-C6-C7-C8 158°; C2-C3-C14-C15 127° | 1.29